Bonds broken and formed, computed (isolated molecules, 298.15 K, bond dissociation enthalpies in kJ/mol, from a machine-learned potential, ±2 kJ/mol)

O=C(O)CCC=NO + OO → O=C(O)O + OCCC=NO: ΔH -266 kJ/mol
  broken: C-C in O=C(O)CCC=NO 391, O-O in OO 210
  formed: C-O in O=C(O)O 465, C-O in OCCC=NO 402

OCC(O)=NO + [H][H] → OCC=NO + O: ΔH -30 kJ/mol
  broken: C-O in OCC(O)=NO 473, H-H in [H][H] 435
  formed: C-H in OCC=NO 442, O-H in O 496

ON=C(CCl)CCCl + BrBr → ON=C(CCl)CBr + ClCBr: ΔH 4 kJ/mol
  broken: C-C in ON=C(CCl)CCCl 322, Br-Br in BrBr 192
  formed: C-Br in ON=C(CCl)CBr 240, C-Br in ClCBr 270